Electron affinities of radicals (computed, gas phase, 298.15 K, ±0.4 kcal/mol):

{"radical": "N[CH]C(=O)C1CO1", "anion": "N[CH-]C(=O)C1CO1", "electron_affinity_kcal_per_mol": 29.2}
{"radical": "[NH]CC(=O)C1CO1", "anion": "[NH-]CC(=O)C1CO1", "electron_affinity_kcal_per_mol": 33.8}
{"radical": "NCC(=O)[C]1CO1", "anion": "NCC(=O)[C-]1CO1", "electron_affinity_kcal_per_mol": 37.5}
{"radical": "CS[CH]C(=O)CCCO", "anion": "CS[CH-]C(=O)CCCO", "electron_affinity_kcal_per_mol": 51.9}
{"radical": "CSCC(=O)[CH]CCO", "anion": "CSCC(=O)[CH-]CCO", "electron_affinity_kcal_per_mol": 56.3}